Calculated heats of reaction (isolated molecules, 298.15 K, ±0.05 eV)

| reaction | heat of reaction (eV) | Gibbs energy of reaction (eV) |
| --- | --- | --- |
| O=C(NC#Cc1nnco1)NC1CCCCNCC1 + nitric acid (O[N+](=O)[O-]) -> O=C(NC#Cc1nnc([N+](=O)[O-])o1)NC1CCCCNCC1 + water (O) | -0.563 | -0.524 |
| O=C(NC#Cc1nnco1)NC1CCCCNCC1 + chlorine (ClCl) -> O=C(NC#Cc1nnco1)NC1CCNCC(Cl)CC1 + hydrogen chloride (Cl) | -1.137 | -1.140 |
| O=C(NC#Cc1nnco1)NC1CCCCNCC1 + hydrogen ([H][H]) -> O=C(NC=Cc1nnco1)NC1CCCCNCC1 | -2.353 | -1.947 |
| O=C(NC#Cc1nnco1)NC1CCCCNCC1 + methane (C) -> C#CNC(=O)NC1CCCCNCC1 + Cc1nnco1 | 0.201 | 0.049 |
| O=C(NC#Cc1nnco1)NC1CCCCNCC1 + chlorine (ClCl) -> O=C(NC#Cc1nnco1)NC1CCNCCCC1Cl + hydrogen chloride (Cl) | -1.274 | -1.233 |
| O=C(NC#Cc1nnco1)NC1CCCCNCC1 + water (O) -> NC1CCCCNCC1 + O=C(O)NC#Cc1nnco1 | 0.673 | 0.522 |
| O=C(NC#Cc1nnco1)NC1CCCCNCC1 + chlorine (ClCl) -> O=C(NC#Cc1nnc(Cl)o1)NC1CCCCNCC1 + hydrogen chloride (Cl) | -0.814 | -0.811 |